## Computed acidities (gas phase, 298.15 K, machine-learned potential, ±0.5 kcal/mol)

### CC(=O)NC1CCC(C(F)(F)F)C(C(C)=O)C1

{"ion_formed": "CC(=O)[N-]C1CCC(C(F)(F)F)C(C(C)=O)C1", "atom": "N", "deprotonation_enthalpy_kcal_per_mol": 350.0}
{"ion_formed": "CC(=O)NC1CCC(C(F)(F)F)[C-](C(C)=O)C1", "atom": "C", "deprotonation_enthalpy_kcal_per_mol": 350.3}
{"ion_formed": "[CH2-]C(=O)C1CC(NC(C)=O)CCC1C(F)(F)F", "atom": "C", "deprotonation_enthalpy_kcal_per_mol": 355.0}
{"ion_formed": "[CH2-]C(=O)NC1CCC(C(F)(F)F)C(C(C)=O)C1", "atom": "C", "deprotonation_enthalpy_kcal_per_mol": 367.7}

### N#CC(N)(O)CC=O

{"ion_formed": "N#CC(N)(O)[CH-]C=O", "atom": "C", "deprotonation_enthalpy_kcal_per_mol": 337.5}
{"ion_formed": "N#CC(N)([O-])CC=O", "atom": "O", "deprotonation_enthalpy_kcal_per_mol": 343.6}
{"ion_formed": "N#CC([NH-])(O)CC=O", "atom": "N", "deprotonation_enthalpy_kcal_per_mol": 359.8}

### C=CNC(C=C)[Si](C)(C)C

{"ion_formed": "C=C[N-]C(C=C)[Si](C)(C)C", "atom": "N", "deprotonation_enthalpy_kcal_per_mol": 363.9}